# Calculated enthalpies of isomers of C8H18NOP (isolated molecules, 298.15 K, machine-learned potential, ±0.9 kJ/mol)

isomer	ΔH relative to the lowest isomer listed (kJ/mol)
CP(C)/C(CC(C)(C)C)=N/O	0
CP(C)/C(CC(C)(C)C)=N\O	5